# Calculated vibrations (isolated molecules, harmonic)

## CC(C)(C)c1nc[nH]c1NCc1nn[nH]n1, C9H15N7

Harmonic vibrations (cm^-1): 8, 28, 43, 84, 126, 152, 165, 224, 236, 266, 278, 286, 304, 318, 338, 360, 382, 445, 489, 544, 585, 605, 616, 636, 693, 705, 721, 739, 759, 786, 835, 850, 947, 953, 958, 963, 1014, 1034, 1047, 1054, 1066, 1102, 1133, 1141, 1161, 1183, 1200, 1237, 1246, 1249, 1274, 1283, 1328, 1338, 1374, 1392, 1395, 1400, 1426, 1469, 1472, 1481, 1485, 1488, 1495, 1505, 1507, 1508, 1524, 1531, 1541, 1646, 3024, 3027, 3034, 3057, 3095, 3100, 3104, 3112, 3124, 3127, 3128, 3254, 3556, 3618, 3654
Zero-point energy: 677 kJ/mol
Entropy at 298.15 K (vibrations below 60 cm^-1 counted as 60): 509.4 J/(mol K)
Rotational constants (GHz): 1.143, 0.307, 0.275

## CC(C)(C)c1ncc(C(=O)O[C@H]2Cc3cncnc32)cn1, C15H16N4O2

Harmonic vibrations (cm^-1): 17, 29, 38, 41, 63, 73, 110, 157, 189, 207, 214, 233, 266, 271, 288, 292, 318, 329, 356, 364, 381, 399, 429, 461, 500, 503, 548, 560, 596, 618, 654, 675, 760, 771, 775, 808, 831, 838, 867, 879, 928, 954, 960, 964, 969, 986, 998, 1009, 1014, 1048, 1054, 1054, 1073, 1080, 1132, 1152, 1171, 1188, 1191, 1205, 1215, 1242, 1245, 1247, 1286, 1296, 1314, 1320, 1346, 1380, 1393, 1400, 1418, 1428, 1430, 1469, 1475, 1476, 1483, 1490, 1496, 1506, 1508, 1533, 1591, 1620, 1641, 1644, 1782, 3032, 3034, 3042, 3086, 3106, 3108, 3108, 3118, 3129, 3131, 3133, 3148, 3185, 3187, 3194, 3198
Zero-point energy: 774 kJ/mol
Entropy at 298.15 K (vibrations below 60 cm^-1 counted as 60): 585.9 J/(mol K)
Rotational constants (GHz): 0.876, 0.116, 0.109

## CC(C)(C)c1ncc(/C=C/CO)s1, C10H15NOS

Harmonic vibrations (cm^-1): 12, 50, 58, 90, 110, 150, 194, 232, 257, 270, 284, 294, 315, 324, 341, 366, 377, 424, 450, 503, 566, 583, 664, 668, 702, 782, 828, 842, 877, 951, 954, 959, 969, 983, 1040, 1053, 1055, 1098, 1121, 1187, 1196, 1245, 1248, 1270, 1277, 1300, 1321, 1336, 1376, 1396, 1401, 1422, 1428, 1483, 1484, 1494, 1495, 1507, 1510, 1512, 1531, 1556, 1700, 3020, 3030, 3032, 3036, 3094, 3106, 3109, 3109, 3115, 3128, 3135, 3142, 3151, 3214, 3832
Zero-point energy: 614 kJ/mol
Entropy at 298.15 K (vibrations below 60 cm^-1 counted as 60): 499.9 J/(mol K)
Rotational constants (GHz): 1.912, 0.292, 0.272

## CC(C)(C)c1ncc(Cc2ncccc2N)c(Br)n1, C14H17BrN4

Harmonic vibrations (cm^-1): 18, 24, 34, 60, 81, 132, 147, 151, 166, 218, 242, 248, 268, 279, 291, 307, 327, 340, 348, 368, 394, 414, 438, 455, 466, 514, 527, 543, 581, 592, 616, 664, 689, 711, 759, 798, 814, 824, 844, 884, 891, 926, 930, 954, 960, 968, 984, 996, 1052, 1053, 1071, 1082, 1094, 1141, 1165, 1191, 1219, 1244, 1246, 1250, 1268, 1281, 1311, 1333, 1339, 1340, 1379, 1394, 1402, 1427, 1461, 1482, 1489, 1490, 1496, 1496, 1499, 1506, 1508, 1532, 1556, 1624, 1627, 1637, 1676, 3031, 3033, 3041, 3072, 3105, 3107, 3118, 3125, 3128, 3129, 3131, 3170, 3174, 3185, 3209, 3562, 3667
Zero-point energy: 769 kJ/mol
Entropy at 298.15 K (vibrations below 60 cm^-1 counted as 60): 576.9 J/(mol K)
Rotational constants (GHz): 0.405, 0.204, 0.153